Bond dissociation enthalpies (calculated, gas phase, 298.15 K, from a machine-learned potential, ±2 kJ/mol):

C#Cc1nc(F)co1:

bond: radicals formed; bond dissociation enthalpy (kJ/mol)
C-C: [C]#C + Fc1co[c]n1; 602.2
C-H: [C]#Cc1nc(F)co1 + hydrogen atom ([H]); 550.1
C-F: C#Cc1n[c]co1 + fluorine atom ([F]); 540.3
C-H: C#Cc1nc(F)[c]o1 + hydrogen atom ([H]); 516.7

CC(=O)C(=C=O)Cc1ccncc1:

C-H: CC(=O)C(=C=O)Cc1[c]cncc1 + hydrogen atom ([H]); 472.3
C-H: CC(=O)C(=C=O)Cc1c[c]ncc1 + hydrogen atom ([H]); 448.5
C-H: [CH2]C(=O)C(=C=O)Cc1ccncc1 + hydrogen atom ([H]); 406.8
C-C: [CH2]C(=C=O)C(C)=O + [c]1ccncc1; 395.2
C-C: acetyl radical (C[C]=O) + O=C=[C]Cc1ccncc1; 384.4
C-C: methyl radical ([CH3]) + O=[C]C(=C=O)Cc1ccncc1; 361.7
C-C: CC(=O)[C]=C=O + [CH2]c1ccncc1; 355.6
C-H: CC(=O)C(=C=O)[CH]c1ccncc1 + hydrogen atom ([H]); 349.8